# Calculated electron affinities of radicals (gas phase, 298.15 K, from a machine-learned potential, ±2 kJ/mol)

| radical | anion | electron affinity (kJ/mol) |
| --- | --- | --- |
| CP(C)CC(=O)C=C([O])S(C)(=O)=O | CP(C)CC(=O)C=C([O-])S(C)(=O)=O | 365.4 |
| [CH2]S(=O)(=O)C(O)=CC(=O)CP(C)C | [CH2-]S(=O)(=O)C(O)=CC(=O)CP(C)C | 276.7 |
| [CH2]S(=O)(=O)C(O)=CC(=O)CC1CO1 | [CH2-]S(=O)(=O)C(O)=CC(=O)CC1CO1 | 284.5 |
| CS(=O)(=O)C([O])=CC(=O)CC1CO1 | CS(=O)(=O)C([O-])=CC(=O)CC1CO1 | 378.1 |